## Bond lengths and angles of O=C(O)/C=N/CCCl, calculated (isolated molecules, atoms numbered as in the SMILES, hydrogens last)

bond	length (Å)
O1=C2	1.200
C2-O3	1.334
C2-C4	1.501
C4=N5	1.267
N5-C6	1.449
C6-C7	1.514
C7-Cl8	1.782

angle	value (degrees)
O1-C2-O3	123.6
O1-C2-C4	122.2
O3-C2-C4	114.3
C2-C4-N5	118.6
C4-N5-C6	118.1
N5-C6-C7	110.1
C6-C7-Cl8	110.9